## Calculated proton affinities (gas phase, 298.15 K, machine-learned potential, ±0.4 kcal/mol)

### NC(=O)C1C=C1

| ion formed | atom | proton affinity (kcal/mol) |
| --- | --- | --- |
| NC(=[OH+])C1C=C1 | O | 215.5 |

### NC1=CC1

| ion formed | atom | proton affinity (kcal/mol) |
| --- | --- | --- |
| [NH3+]C1=CC1 | N | 198.2 |